Electron affinities of radicals, computed (gas phase, 298.15 K, from a machine-learned potential, ±0.5 kcal/mol)

radical: anion; electron affinity (kcal/mol)
[C]#Cc1ccc(ON=O)cc1: [C-]#Cc1ccc(ON=O)cc1; 77.5
[C]#Cc1ccc(OS(=O)(=O)O)cc1: [C-]#Cc1ccc(OS(=O)(=O)O)cc1; 84.6
C#Cc1ccc(OS([O])(=O)=O)cc1: C#Cc1ccc(OS(=O)(=O)[O-])cc1; 120.7
[C]#Cc1ccc(P(=O)(OC)OC)cc1: [C-]#Cc1ccc(P(=O)(OC)OC)cc1; 82.0
[C]#Cc1ccc(S(C)(=O)=O)cc1: [C-]#Cc1ccc(S(C)(=O)=O)cc1; 85.9
C#Cc1ccc(S([CH2])(=O)=O)cc1: C#Cc1ccc(S([CH2-])(=O)=O)cc1; 58.4
[C]#Cc1ccc(SC)cc1: [C-]#Cc1ccc(SC)cc1; 73.9
C=C(C)c1ccc(C([NH])=O)cc1: C=C(C)c1ccc(C([NH-])=O)cc1; 71.0
C=C(C)c1ccc([S])cc1: C=C(C)c1ccc([S-])cc1; 56.3
C=Cc1ccc(-c2ccc([NH])cc2)cc1: C=Cc1ccc(-c2ccc([NH-])cc2)cc1; 46.2